Isomers, calculated (isolated molecules, 298.15 K)

C16H23N3O5 (±0.3 kcal/mol):

isomer                                           ΔH relative to the lowest isomer listed (kcal/mol)
NC[C@@H]1Oc2c(ccc(NO)c2NO)C[C@H]1OC(=O)C1CCCC1   0.2
NC[C@@H]1Oc2c(ccc(NO)c2NO)C[C@@H]1OC(=O)C1CCCC1  0.0

C13H15ClN6S (±0.3 kcal/mol):

isomer                                         ΔH relative to the lowest isomer listed (kcal/mol)
CC(C)(Cl)n1cnnc1[C@@H](CC#N)[C@@H]1Cc2nnsc2C1  0.2
CC(C)(Cl)n1cnnc1[C@@H](CC#N)[C@H]1Cc2nnsc2C1   0.0

C12H9NO3 (±0.7 kcal/mol):

isomer                        ΔH relative to the lowest isomer listed (kcal/mol)
COC(=O)c1ccc2ccc(C=O)cc2n1    19.4
CC(=O)Oc1ccc2ccc(C=O)nc2c1    17.1
COC(=O)c1ccc2ccc(C=O)nc2c1    17.0
CC(=O)Oc1ccc2ccc(C=O)cc2n1    13.3
CC(=O)c1ccc2ccc(C(=O)O)nc2c1  0.2
CC(=O)c1ccc2ccc(C(=O)O)cc2n1  0.0

C6H10N2O (±0.19 kcal/mol):

isomer           ΔH relative to the lowest isomer listed (kcal/mol)
C#CC/N=C(/CN)OC  3.7
C#CC/N=C(\CN)OC  0.0

C11H17FN2O5S (±0.3 kcal/mol):

isomer                                                      ΔH relative to the lowest isomer listed (kcal/mol)
COCS(=O)(=O)[C@@]1(C#C[C@@H]2[C@H](N)OO[C@@H]2F)CC[C@H]1N   3.6
COCS(=O)(=O)[C@@]1(C#C[C@@H]2[C@@H](N)OO[C@@H]2F)CC[C@H]1N  2.7
COCS(=O)(=O)[C@@]1(C#C[C@@H]2[C@H](N)OO[C@@H]2F)CC[C@@H]1N  0.5
COCS(=O)(=O)[C@@]1(C#C[C@@H]2[C@H](N)OO[C@H]2F)CC[C@H]1N    0.0

C9H17NO4S2 (±0.3 kcal/mol):

isomer                                              ΔH relative to the lowest isomer listed (kcal/mol)
CSC[C@@H]1CC[C@H](S(C)(=O)=O)C[C@@H]1[N+](=O)[O-]   1.9
CSC[C@@H]1CC[C@@H](S(C)(=O)=O)C[C@@H]1[N+](=O)[O-]  1.2
CSC[C@@H]1CC[C@@H](S(C)(=O)=O)C[C@H]1[N+](=O)[O-]   0.4
CSC[C@@H]1CC[C@H](S(C)(=O)=O)C[C@H]1[N+](=O)[O-]    0.0

C5H7N3O (±0.4 kcal/mol):

isomer            ΔH relative to the lowest isomer listed (kcal/mol)
Cc1cnncc1NO       32.0
C1Cc2onnc2CN1     16.9
C1CNc2nnoc2C1     14.9
c1[nH]nc2c1OCNC2  0.0

C5H6O2S3 (±0.5 kcal/mol):

isomer                ΔH relative to the lowest isomer listed (kcal/mol)
CS(=O)(=O)c1ccc(S)s1  3.5
CS(=O)(=O)c1sccc1S    0.8
CS(=O)(=O)c1cscc1S    0.0